Geometry, calculated (gas phase, Å, at the energy minimum)

33
C12H11N5O4S
N -1.903 1.733 2.071
C 3.479 -4.603 -1.718
H -4.959 0.492 1.478
O -2.869 3.033 -0.581
H 0.765 2.240 -1.951
C 0.606 0.205 -1.080
C -1.426 0.529 -0.226
C -2.222 2.359 3.215
O 3.384 -4.118 -0.411
H 3.738 -2.399 0.594
O -2.657 0.409 0.329
N 2.023 -1.499 -1.077
H -1.428 2.900 3.711
O -1.069 3.781 -1.705
C 0.244 1.479 -1.403
C -1.765 2.863 -1.015
S 3.090 -3.201 -2.844
H 4.489 -4.955 -1.940
C -4.186 1.036 2.001
H 2.755 -5.400 -1.848
C -3.499 2.321 3.738
H -1.640 4.556 -1.754
H -3.742 2.831 4.658
N -1.024 1.697 -0.886
N -4.493 1.654 3.128
C 3.955 -2.828 -0.381
C -0.456 -0.407 -0.331
C 3.325 -2.008 -1.502
H 3.962 -1.189 -1.835
H -0.479 -1.402 0.072
H 5.037 -2.877 -0.538
N 1.847 -0.321 -1.460
C -2.884 1.089 1.491

Structure: O=C(O)n1cc(/N=N/[C@H]2COCS2)cc1Oc1cnccn1